Bond dissociation enthalpy by substituent (computed, isolated molecules, 298.15 K, ±0.02 eV)

substituent: molecule; product; bond dissociation enthalpy (eV)
formyl: CCCC(C)CC=O; C[CH]CCC + [CH2]C=O; 3.507
acetamido: CCCC(C)CNC(C)=O; C[CH]CCC + [CH2]NC(C)=O; 3.548
carboxy: CCCC(C)CC(=O)O; C[CH]CCC + [CH2]C(=O)O; 3.662
carbamoyl: CCCC(C)CC(N)=O; C[CH]CCC + [CH2]C(N)=O; 3.675
acetoxy: CCCC(C)COC(C)=O; C[CH]CCC + [CH2]OC(C)=O; 3.805